Conformers, calculated (gas phase, atoms numbered as in the SMILES, hydrogens last, ±0.1 kcal/mol)

**C#Cc1c(C)c(F)c(OC(F)(F)F)c(C(=O)NO)c1Br**

conformer	shape	ΔE (kcal/mol)
1	C6-C8-O9-C10 -83°; C8-O9-C10-F11 -178°; C8-C14-C15-O16 87°; C14-C15-N17-O18 174°; C15-N17-O18-H26 4°; hydrogen bond O18-H···O16 1.98 Å	0.00
2	C6-C8-O9-C10 -73°; C8-O9-C10-F11 -137°; C8-C14-C15-O16 -65°; C14-C15-N17-O18 171°; C15-N17-O18-H26 7°; hydrogen bond O18-H···O16 1.98 Å	0.30
3	C6-C8-O9-C10 -84°; C8-O9-C10-F11 -61°; C8-C14-C15-O16 82°; C14-C15-N17-O18 -20°; C15-N17-O18-H26 108°	1.37
4	C6-C8-O9-C10 -73°; C8-O9-C10-F11 -16°; C8-C14-C15-O16 -63°; C14-C15-N17-O18 -20°; C15-N17-O18-H26 105°	2.14

**COc1ccc(C(C)=O)nn1**

conformer	shape	ΔE (kcal/mol)
1	C1-O2-C3-C4 180°; C5-C6-C7-C8 -179°	0.00
2	C1-O2-C3-C4 0°; C5-C6-C7-C8 180°	5.07
3	C1-O2-C3-C4 -179°; C5-C6-C7-C8 0°	7.24

**C1CN[C@@H]2COCCN[C@@]23CCC[C@H]3C1**

conformer	shape	ΔE (kcal/mol)
1	differs in other angles	0.00
2	differs in other angles	0.73
3	differs in other angles	1.62
4	differs in other angles	3.64
5	differs in other angles	3.67

**C1CN[C@@H]2COCCN[C@]23CCC[C@@H]3C1**

conformer	shape	ΔE (kcal/mol)
1	differs in other angles	0.00
2	differs in other angles	0.12
3	differs in other angles	1.28
4	differs in other angles	2.85
5	differs in other angles	5.29

**C1CN[C@@H]2COCCN[C@]23CCC[C@H]3C1**

conformer	shape	ΔE (kcal/mol)
1	differs in other angles	0.00
2	differs in other angles	2.26
3	differs in other angles	3.33
4	differs in other angles	5.72
5	differs in other angles	6.54

**NC(=O)[C@@H]1CCC[C@@H](C(F)(F)F)O1**

conformer	shape	ΔE (kcal/mol)
1	H14-N1-C2-O3 -4°; N1-C2-C4-C5 153°; C7-C8-C9-F10 -60°; C2 on C4 axial; C9 on C8 equatorial	0.00
2	H14-N1-C2-O3 -177°; N1-C2-C4-C5 123°; C7-C8-C9-F10 178°; C2 on C4 equatorial; C9 on C8 axial	1.27
3	H14-N1-C2-O3 0°; N1-C2-C4-C5 131°; C7-C8-C9-F10 64°	3.65
4	H14-N1-C2-O3 6°; N1-C2-C4-C5 -94°; C7-C8-C9-F10 -60°; C2 on C4 axial; C9 on C8 equatorial	3.93